Relaxed molecules: calculated positions (Å); atoms in the order of the SMILES, hydrogens last

## C[S@@](=O)CCB(O)O

{"atoms": ["C", "S", "O", "C", "C", "B", "O", "O", "H", "H", "H", "H", "H", "H", "H", "H", "H"],
 "positions": [[-0.977, 0.502, 2.211], [-1.106, -0.955, 1.176], [-2.084, -0.607, 0.103], [0.552, -0.926, 0.457], [0.892, 0.254, -0.46], [0.364, 0.152, -1.966], [1.185, 0.472, -3.014], [-0.882, -0.236, -2.287], [-0.206, 0.341, 2.962], [-0.762, 1.377, 1.602], [-1.946, 0.616, 2.689], [1.216, -0.985, 1.323], [0.626, -1.878, -0.071], [0.522, 1.187, -0.027], [1.98, 0.355, -0.457], [2.066, 0.721, -2.738], [-1.44, -0.392, -1.504]]}

Angles: C1–S2–O3 106°, C1–S2–C4 99°, O3–S2–C4 108°, S2–C4–C5 117°, C4–C5–B6 116°, C5–B6–O7 121°, C5–B6–O8 123°, O7–B6–O8 116°

## CC(=O)O[C@@H]1CCC=C[C@@H]1C(F)(F)F

{"atoms": ["C", "C", "O", "O", "C", "C", "C", "C", "C", "C", "C", "F", "F", "F", "H", "H", "H", "H", "H", "H", "H", "H", "H", "H", "H"],
 "positions": [[1.072, -1.16, -3.308], [1.201, -1.018, -1.823], [2.223, -1.105, -1.192], [0.001, -0.764, -1.262], [0.001, -0.555, 0.156], [-1.423, -0.754, 0.632], [-1.476, -0.689, 2.153], [-0.667, 0.452, 2.692], [0.231, 1.131, 1.979], [0.576, 0.812, 0.547], [0.174, 1.96, -0.365], [0.612, 3.125, 0.132], [0.712, 1.845, -1.587], [-1.148, 2.075, -0.526], [0.72, -0.217, -3.722], [2.037, -1.417, -3.731], [0.335, -1.924, -3.546], [0.651, -1.304, 0.612], [-2.061, 0.015, 0.2], [-1.778, -1.719, 0.274], [-1.102, -1.623, 2.585], [-2.509, -0.596, 2.488], [-0.818, 0.724, 3.729], [0.776, 1.946, 2.434], [1.662, 0.763, 0.448]]}

Angles: C1–C2–O3 126°, C1–C2–O4 111°, O3–C2–O4 123°, C2–O4–C5 116°, O4–C5–C6 107°, O4–C5–C10 112°, C6–C5–C10 113°, C5–C6–C7 110°, C6–C7–C8 112°, C7–C8–C9 124°, C8–C9–C10 124°, C5–C10–C9 110°, C5–C10–C11 115°, C9–C10–C11 110°, C10–C11–F12 110°, C10–C11–F13 112°, C10–C11–F14 113°, F12–C11–F13 106°, F12–C11–F14 107°, F13–C11–F14 107°

## CC(=O)[C@@H](CO)CCN

{"atoms": ["C", "C", "O", "C", "C", "O", "C", "C", "N", "H", "H", "H", "H", "H", "H", "H", "H", "H", "H", "H", "H", "H"],
 "positions": [[-2.488, 0.167, 0.984], [-1.002, -0.035, 1.106], [-0.376, 0.425, 2.039], [-0.331, -0.857, 0.012], [-0.727, -0.326, -1.374], [-0.665, 1.077, -1.481], [1.176, -1.027, 0.227], [2.076, 0.068, -0.335], [1.623, 1.402, 0.067], [-2.876, 0.577, 1.91], [-2.672, 0.863, 0.166], [-2.99, -0.771, 0.744], [-0.785, -1.852, 0.099], [-0.09, -0.812, -2.123], [-1.756, -0.609, -1.594], [0.12, 1.388, -0.984], [1.359, -1.125, 1.298], [1.486, -1.964, -0.237], [3.101, -0.146, -0.02], [2.061, 0.031, -1.426], [2.326, 2.097, -0.14], [1.432, 1.426, 1.061]]}

Angles: C1–C2–O3 121°, C1–C2–C4 117°, O3–C2–C4 122°, C2–C4–C5 110°, C2–C4–C7 113°, C5–C4–C7 115°, C4–C5–O6 114°, C4–C7–C8 117°, C7–C8–N9 112°

## CN(C)[C@@H]1CC[C@H](CF)C1

{"atoms": ["C", "N", "C", "C", "C", "C", "C", "C", "F", "C", "H", "H", "H", "H", "H", "H", "H", "H", "H", "H", "H", "H", "H", "H", "H", "H"],
 "positions": [[-0.486, 2.522, -0.894], [-1.154, 1.249, -0.676], [-2.055, 0.986, -1.785], [-0.187, 0.171, -0.529], [-0.847, -1.18, -0.226], [0.228, -2.015, 0.498], [1.375, -1.035, 0.828], [1.941, -1.284, 2.2], [2.971, -0.391, 2.47], [0.763, 0.352, 0.651], [-1.236, 3.299, -1.034], [0.163, 2.505, -1.784], [0.118, 2.787, -0.031], [-2.623, 0.077, -1.606], [-1.517, 0.877, -2.741], [-2.758, 1.812, -1.882], [0.417, 0.079, -1.453], [-1.219, -1.679, -1.119], [-1.698, -0.991, 0.43], [0.586, -2.84, -0.115], [-0.18, -2.454, 1.411], [2.182, -1.16, 0.102], [1.174, -1.141, 2.965], [2.35, -2.291, 2.287], [1.519, 1.118, 0.5], [0.17, 0.622, 1.531]]}

Angles: C1–N2–C3 109°, C1–N2–C4 111°, C3–N2–C4 111°, N2–C4–C5 113°, N2–C4–C10 114°, C5–C4–C10 103°, C4–C5–C6 106°, C5–C6–C7 106°, C6–C7–C8 112°, C6–C7–C10 105°, C8–C7–C10 114°, C7–C8–F9 110°, C4–C10–C7 103°

## C=C[C@@](N)(C#N)CC(=O)OC

{"atoms": ["C", "C", "C", "N", "C", "N", "C", "C", "O", "O", "C", "H", "H", "H", "H", "H", "H", "H", "H", "H", "H"],
 "positions": [[0.831, 2.595, 2.063], [1.271, 1.584, 1.32], [0.505, 0.99, 0.158], [-0.638, 1.813, -0.19], [1.464, 0.842, -0.972], [2.214, 0.739, -1.848], [0.024, -0.409, 0.57], [-0.64, -1.178, -0.545], [-1.153, -0.689, -1.521], [-0.612, -2.49, -0.301], [-1.259, -3.293, -1.3], [-0.122, 3.063, 1.868], [1.422, 2.963, 2.889], [2.226, 1.116, 1.53], [-1.121, 1.384, -0.971], [-0.324, 2.731, -0.48], [0.85, -0.998, 0.962], [-0.704, -0.277, 1.373], [-1.16, -4.317, -0.959], [-0.77, -3.157, -2.261], [-2.306, -3.013, -1.387]]}

Angles: C1–C2–C3 124°, C2–C3–N4 111°, C2–C3–C5 107°, C2–C3–C7 108°, N4–C3–C5 112°, N4–C3–C7 110°, C5–C3–C7 108°, C3–C5–N6 179°, C3–C7–C8 114°, C7–C8–O9 125°, C7–C8–O10 111°, O9–C8–O10 124°, C8–O10–C11 114°

## C[S@@](=O)/C=N\CC#N

{"atoms": ["C", "S", "O", "C", "N", "C", "C", "N", "H", "H", "H", "H", "H", "H"],
 "positions": [[0.598, 1.849, -0.64], [1.564, 0.371, -0.274], [1.52, 0.146, 1.186], [0.42, -0.765, -1.11], [-0.422, -1.578, -0.635], [-0.723, -1.608, 0.805], [-1.54, -0.446, 1.161], [-2.18, 0.49, 1.386], [-0.364, 1.78, -0.139], [1.175, 2.686, -0.254], [0.484, 1.942, -1.719], [0.591, -0.768, -2.187], [-1.298, -2.509, 0.999], [0.173, -1.592, 1.422]]}

Angles: C1–S2–O3 108°, C1–S2–C4 95°, O3–S2–C4 110°, S2–C4–N5 130°, C4–N5–C6 121°, N5–C6–C7 110°, C6–C7–N8 177°